Deprotonation enthalpies of CN=C(CO)C(F)(F)F, calculated (gas phase, 298.15 K, ±0.5 kcal/mol):

ion formed,atom,deprotonation enthalpy (kcal/mol)
CN=C(C[O-])C(F)(F)F,O,362.2